Conformers, computed (isolated molecules, atoms numbered as in the SMILES, hydrogens last, machine-learned potential, ±0.004 eV):

**O=C(O)N1C[C@H]1F**

conformer: shape | ΔE (eV)
- 1: O1-C2-O3-H8 -1°; O1-C2-N4-C5 -42° | 0.000
- 2: O1-C2-O3-H8 2°; O1-C2-N4-C5 122° | 0.017
- 3: O1-C2-O3-H8 -2°; O1-C2-N4-C5 39° | 0.077
- 4: O1-C2-O3-H8 -173°; O1-C2-N4-C5 -20° | 0.100
- 5: O1-C2-O3-H8 174°; O1-C2-N4-C5 28° | 0.216

**CC(C)(C)[C@]1(C(=O)O)C[C@H]2C[C@@H](B(O)O)C[C@H](C#N)[C@@H]2O1**

- 1: C1-C2-C5-C6 60°; C2-C5-C6-O7 -79°; C5-C6-O8-H31 -179°; C11-C12-B13-O14 167°; C12-B13-O14-H38 178°; C9 on C10 equatorial; B13 on C12 equatorial; C18 on C17 axial; O21 on C20 equatorial | 0.000
- 2: C1-C2-C5-C6 -177°; C2-C5-C6-O7 108°; C5-C6-O8-H31 -179°; C11-C12-B13-O14 -127°; C12-B13-O14-H38 0°; C9 on C10 equatorial; B13 on C12 equatorial; C18 on C17 axial; O21 on C20 equatorial | 0.030
- 3: C1-C2-C5-C6 -179°; C2-C5-C6-O7 -78°; C5-C6-O8-H31 -179°; C11-C12-B13-O14 134°; C12-B13-O14-H38 178°; C9 on C10 equatorial; B13 on C12 equatorial; C18 on C17 axial; O21 on C20 equatorial | 0.094
- 4: C1-C2-C5-C6 62°; C2-C5-C6-O7 -28°; C5-C6-O8-H31 177°; C11-C12-B13-O14 -169°; C12-B13-O14-H38 3°; C9 on C10 equatorial; B13 on C12 equatorial; C18 on C17 axial; O21 on C20 equatorial | 0.169

**CC(C)(C)[C@]1(C(=O)O)C[C@H]2C[C@@H](B(O)O)C[C@@H](C#N)[C@H]2O1**

- 1: C1-C2-C5-C6 -169°; C2-C5-C6-O7 -75°; C5-C6-O8-H31 5°; C11-C12-B13-O14 -45°; C12-B13-O14-H38 -180°; C9 on C10 equatorial; B13 on C12 equatorial; C18 on C17 equatorial; O21 on C20 axial; hydrogen bond O8-H···O21 1.88 Å | 0.000
- 2: C1-C2-C5-C6 70°; C2-C5-C6-O7 -76°; C5-C6-O8-H31 4°; C11-C12-B13-O14 -154°; C12-B13-O14-H38 3°; C9 on C10 equatorial; B13 on C12 equatorial; C18 on C17 equatorial; O21 on C20 axial; hydrogen bond O8-H···O21 1.89 Å | 0.043
- 3: C1-C2-C5-C6 70°; C2-C5-C6-O7 -76°; C5-C6-O8-H31 3°; C11-C12-B13-O14 -87°; C12-B13-O14-H38 -3°; C9 on C10 equatorial; B13 on C12 equatorial; C18 on C17 equatorial; O21 on C20 axial; hydrogen bond O8-H···O21 1.88 Å | 0.063

**CC(=O)N(C(=O)c1nnon1)c1scnc1C=O**

- 1: C1-C2-N4-C5 -10°; C2-N4-C5-O6 -10°; N4-C5-C7-N8 153°; C2-N4-C12-S13 -64°; N15-C16-C17-O18 -168° | 0.000
- 2: C1-C2-N4-C5 -9°; C2-N4-C5-O6 -10°; N4-C5-C7-N8 -43°; C2-N4-C12-S13 -67°; N15-C16-C17-O18 -173° | 0.013
- 3: C1-C2-N4-C5 -175°; C2-N4-C5-O6 -158°; N4-C5-C7-N8 50°; C2-N4-C12-S13 -114°; N15-C16-C17-O18 169° | 0.045
- 4: C1-C2-N4-C5 -17°; C2-N4-C5-O6 -13°; N4-C5-C7-N8 -53°; C2-N4-C12-S13 108°; N15-C16-C17-O18 -176° | 0.046
- 5: C1-C2-N4-C5 165°; C2-N4-C5-O6 151°; N4-C5-C7-N8 -32°; C2-N4-C12-S13 -62°; N15-C16-C17-O18 -173° | 0.076

**CN(/C=C/N)COC(F)(F)F**

- 1: C1-N2-C3-C4 -6°; C3-C4-N5-H17 -139°; C1-N2-C6-O7 -68°; N2-C6-O7-C8 -176°; C6-O7-C8-F9 -180° | 0.000
- 2: C1-N2-C3-C4 -5°; C3-C4-N5-H17 -139°; C1-N2-C6-O7 -65°; N2-C6-O7-C8 -124°; C6-O7-C8-F9 -61° | 0.004
- 3: C1-N2-C3-C4 3°; C3-C4-N5-H17 -137°; C1-N2-C6-O7 70°; N2-C6-O7-C8 -127°; C6-O7-C8-F9 60° | 0.019
- 4: C1-N2-C3-C4 -5°; C3-C4-N5-H17 -137°; C1-N2-C6-O7 -61°; N2-C6-O7-C8 -69°; C6-O7-C8-F9 -162° | 0.025

**C[C@]1([Si](C)(C)C)C[C@H](COc2cnns2)S[C@H](C(=O)O)S1**

- 1: C1-C2-Si3-C4 -51°; C7-C8-C9-O10 156°; C8-C9-O10-C11 174°; C9-O10-C11-C12 0°; S16-C17-C18-O19 -44°; C1 on C2 axial; Si3 on C2 equatorial; C9 on C8 axial; C18 on C17 axial | 0.000
- 2: C1-C2-Si3-C4 -51°; C7-C8-C9-O10 158°; C8-C9-O10-C11 169°; C9-O10-C11-C12 178°; S16-C17-C18-O19 -44°; C1 on C2 axial; Si3 on C2 equatorial; C9 on C8 axial; C18 on C17 axial | 0.000
- 3: C1-C2-Si3-C4 -65°; C7-C8-C9-O10 58°; C8-C9-O10-C11 -179°; C9-O10-C11-C12 0°; S16-C17-C18-O19 -24° | 0.068
- 4: C1-C2-Si3-C4 54°; C7-C8-C9-O10 55°; C8-C9-O10-C11 75°; C9-O10-C11-C12 7°; S16-C17-C18-O19 -24° | 0.073
- 5: C1-C2-Si3-C4 54°; C7-C8-C9-O10 -64°; C8-C9-O10-C11 -180°; C9-O10-C11-C12 0°; S16-C17-C18-O19 -26° | 0.076